A relaxed molecule, computed positions (Å). Atoms in the order of the SMILES, hydrogens last

Cc1ccc([C@@H]2N[C@H]2S)cc1

Aromatic bonds: C2:C3, C2:C11, C3:C4, C4:C5, C5:C10, C10:C11

22
Cc1ccc([C@@H]2N[C@H]2S)cc1
C 2.932 1.980 1.380
C 1.817 1.105 0.879
C 1.119 0.272 1.755
C 0.095 -0.546 1.298
C -0.261 -0.552 -0.050
C -1.382 -1.407 -0.510
N -1.548 -1.602 -1.958
C -2.553 -0.834 -1.227
S -4.142 -1.539 -0.853
C 0.433 0.271 -0.931
C 1.458 1.089 -0.467
H 2.594 2.614 2.198
H 3.762 1.379 1.751
H 3.310 2.621 0.587
H 1.383 0.263 2.805
H -0.434 -1.186 1.994
H -1.608 -2.256 0.126
H -1.904 -2.535 -2.132
H -2.547 0.225 -1.441
H -4.687 -1.338 -2.059
H 0.174 0.253 -1.981
H 1.991 1.723 -1.164